Bond strengths of C=C(C)c1cc(-c2ccc([N+](=O)[O-])cc2)on1 (calculated, gas phase, 298.15 K, machine-learned potential, ±0.6 kcal/mol)

bond: radicals formed; bond dissociation enthalpy (kcal/mol)
C-N: C=C(C)c1cc(-c2cc[c]cc2)on1 + O=[N+][O-]; 73.2
C-H: [CH2]C(=C)c1cc(-c2ccc([N+](=O)[O-])cc2)on1 + hydrogen atom ([H]); 90.1
C-C: C=[C]c1cc(-c2ccc([N+](=O)[O-])cc2)on1 + methyl radical ([CH3]); 100.0
C-H: [CH]=C(C)c1cc(-c2ccc([N+](=O)[O-])cc2)on1 + hydrogen atom ([H]); 112.1
C-H: C=C(C)c1cc(-c2[c]cc([N+](=O)[O-])cc2)on1 + hydrogen atom ([H]); 113.6
C-H: C=C(C)c1cc(-c2c[c]c([N+](=O)[O-])cc2)on1 + hydrogen atom ([H]); 115.9
C-H: C=C(C)c1[c]c(-c2ccc([N+](=O)[O-])cc2)on1 + hydrogen atom ([H]); 120.5
C-C: C=[C]C + O=[N+]([O-])c1ccc(-c2c[c]no2)cc1; 120.5
C-C: C=C(C)c1c[c]on1 + O=[N+]([O-])c1cc[c]cc1; 126.3